Distorted molecules: calculated forces (eV/Å, ±0.009) and positions (Å); atoms in the order of the SMILES, hydrogens last

## FNC(=S)Nc1cccs1

Energy above the relaxed shape: 0.238 eV

atom	Fx (eV/Å)	Fy (eV/Å)	Fz (eV/Å)	x (Å)	y (Å)	z (Å)
F1	0.376	-0.184	-0.079	-2.061	-0.042	-2.820
N2	-0.631	0.912	-1.453	-0.713	-0.508	-3.106
C3	0.234	-0.168	1.959	0.141	-0.192	-2.063
S4	-0.103	0.107	-0.091	1.749	-0.111	-2.386
N5	-1.513	-0.249	-3.911	-0.460	-0.177	-0.825
C6	2.288	0.148	1.947	0.085	-0.020	0.381
C7	-0.883	0.212	0.423	-0.622	0.021	1.538
C8	1.391	-0.094	-0.926	0.152	0.189	2.710
C9	-0.402	-0.081	-0.642	1.491	0.230	2.400
S10	-1.138	0.056	0.528	1.825	0.085	0.694
H11	-0.240	-0.732	1.056	-0.455	0.042	-3.961
H12	0.831	0.025	0.254	-1.488	-0.223	-0.886
H13	-0.099	-0.025	0.026	-1.700	-0.033	1.537
H14	-0.343	0.010	0.461	-0.213	0.271	3.704
H15	0.231	0.065	0.448	2.342	0.342	3.032

Bond to hydrogen, length, relaxed length, force on H away from its neighbour:
N2–H11 1.049 1.015 -1.304
N5–H12 1.031 1.009 -0.845
C7–H13 1.079 1.080 0.100
C8–H14 1.062 1.078 0.550
C9–H15 1.066 1.076 0.457

## O=C(O)CC(=O)CC(=O)CCO

Energy above the relaxed shape: 2.200 eV

atom	Fx (eV/Å)	Fy (eV/Å)	Fz (eV/Å)	x (Å)	y (Å)	z (Å)
O1	-0.019	-0.010	0.003	0.900	-1.308	-1.238
C2	-0.016	-0.014	-0.002	0.414	-2.170	-0.550
O3	0.020	0.036	-0.017	-0.156	-3.272	-1.065
C4	-0.016	0.035	0.002	0.339	-2.179	0.950
C5	0.072	0.013	0.016	1.119	-1.093	1.665
O6	0.000	-0.032	0.035	1.684	-1.355	2.701
C7	-0.104	-0.137	0.130	1.183	0.306	1.089
C8	1.546	-0.815	0.555	-0.097	0.796	0.452
O9	-0.075	0.087	-0.138	-1.175	0.343	0.786
C10	0.954	-2.132	1.562	0.029	1.878	-0.586
C11	1.448	8.067	-6.947	-1.355	2.234	-0.765
O12	-0.751	-2.219	1.336	-2.149	1.527	-1.608
H13	0.000	-0.012	0.016	-0.094	-3.190	-2.026
H14	0.019	-0.015	-0.013	-0.713	-2.055	1.217
H15	0.002	-0.023	0.009	0.663	-3.144	1.330
H16	-0.012	0.008	-0.019	1.989	0.343	0.356
H17	0.012	-0.004	0.003	1.444	0.983	1.906
H18	-0.416	0.160	-0.064	0.708	2.649	-0.208
H19	-0.271	0.085	-0.088	0.518	1.425	-1.453
H20	-1.028	0.127	1.903	-1.796	2.902	-0.100
H21	-0.231	-1.877	2.428	-1.155	3.276	-1.701
H22	-1.133	-1.329	-0.710	-2.343	0.865	-0.938

Bond to hydrogen, length, relaxed length, force on H away from its neighbour:
O3–H13 0.966 0.966 -0.017
C4–H14 1.092 1.092 -0.023
C4–H15 1.087 1.087 0.024
C7–H16 1.090 1.090 0.004
C7–H17 1.093 1.093 0.003
C10–H18 1.095 1.095 -0.167
C10–H19 1.094 1.094 -0.087
C11–H20 1.041 1.094 1.733
C11–H21 1.415 1.089 -3.021
O12–H22 0.962 0.962 0.649

## C=C[C@H](Cc1ccccc1)OC/C=C/SC

Energy above the relaxed shape: 4.188 eV

atom	Fx (eV/Å)	Fy (eV/Å)	Fz (eV/Å)	x (Å)	y (Å)	z (Å)
C1	6.849	8.871	1.472	0.482	3.596	1.545
C2	-5.642	-7.634	0.039	-0.417	2.786	1.725
C3	-3.213	5.589	-2.110	-0.368	1.344	1.012
C4	0.291	0.857	0.645	-1.637	1.326	0.038
C5	-0.913	-0.740	0.594	-1.584	0.132	-0.837
C6	1.171	2.014	-0.693	-1.081	0.205	-2.109
C7	0.720	2.629	-2.393	-0.917	-0.942	-2.876
C8	1.420	-6.690	-4.576	-1.430	-2.064	-2.364
C9	-0.627	1.065	0.178	-1.882	-2.267	-1.110
C10	-0.749	-0.125	2.919	-2.020	-1.118	-0.380
O11	1.881	-2.041	3.836	-0.515	0.341	1.836
C12	-1.745	-4.873	1.020	0.704	0.238	2.678
C13	-1.291	4.440	6.682	1.785	-0.569	1.899
C14	-2.862	-3.147	-8.247	1.588	-1.203	0.859
S15	0.148	-0.091	-0.889	2.829	-2.200	0.111
C16	-5.016	0.054	3.970	2.497	-1.891	-1.694
H17	-0.903	-0.490	-0.099	1.454	3.494	1.031
H18	-0.485	-2.621	-1.809	0.534	4.657	2.183
H19	0.310	0.476	0.039	-1.321	2.868	2.328
H20	1.561	-0.517	-0.969	0.508	1.389	0.437
H21	0.284	-0.741	0.777	-1.695	2.251	-0.600
H22	0.599	-0.021	-0.457	-2.534	1.314	0.701
H23	-0.175	-1.397	0.067	-0.776	1.240	-2.444
H24	-0.855	-0.319	1.801	-0.467	-0.862	-3.928
H25	-0.461	3.110	2.531	-1.307	-3.115	-3.156
H26	-0.285	-0.745	0.357	-2.199	-3.214	-0.772
H27	0.660	0.674	-1.160	-2.467	-1.261	0.649
H28	-0.224	1.026	-0.361	1.104	1.107	3.157
H29	1.027	1.886	-2.645	0.327	-0.483	3.647
H30	1.507	-0.126	0.537	2.677	-0.609	2.442
H31	2.071	-0.198	1.814	0.599	-1.131	0.193
H32	3.015	-3.146	-2.555	3.049	-2.499	-2.224
H33	1.379	0.334	0.217	1.401	-2.151	-1.878
H34	0.549	2.638	-0.534	2.639	-0.914	-1.944

Bond to hydrogen, length, relaxed length, force on H away from its neighbour:
C1–H17 1.104 1.084 -0.704
C1–H18 1.239 1.080 -3.196
C2–H19 1.090 1.085 -0.200
C3–H20 1.049 1.096 1.813
C4–H21 1.125 1.091 -1.064
C4–H22 1.115 1.092 -0.753
C6–H23 1.130 1.083 -1.347
C7–H24 1.147 1.081 -2.010
C8–H25 1.322 1.081 -4.032
C9–H26 1.054 1.080 0.869
C10–H27 1.131 1.081 -1.401
C12–H28 1.070 1.095 0.588
C12–H29 1.265 1.091 -3.406
C13–H30 1.045 1.085 1.570
C14–H31 1.195 1.085 -2.738
C16–H32 0.977 1.088 5.045
C16–H33 1.141 1.087 -1.435
C16–H34 1.018 1.087 2.738

## C=C[C@H](CC)S/C=C\Oc1ccccc1

Energy above the relaxed shape: 0.433 eV

atom	Fx (eV/Å)	Fy (eV/Å)	Fz (eV/Å)	x (Å)	y (Å)	z (Å)
C1	2.090	-1.714	0.090	-1.803	-3.277	1.769
C2	-2.096	2.785	0.291	-2.104	-2.031	1.955
C3	0.224	-0.220	1.184	-1.129	-0.916	2.204
C4	-2.632	-0.933	-0.334	-1.454	-0.123	3.502
C5	1.780	0.387	-0.374	-1.411	-0.974	4.766
S6	0.097	0.074	-0.728	-1.138	0.298	0.884
C7	-0.369	0.318	1.393	-0.655	-0.722	-0.479
C8	0.490	-1.091	-1.101	-0.139	-0.237	-1.589
O9	-0.447	0.766	0.244	0.011	1.080	-1.793
C10	-0.578	-0.014	0.365	1.048	1.503	-2.572
C11	1.639	0.645	-1.406	2.199	0.773	-2.699
C12	-0.477	-2.180	1.542	3.227	1.300	-3.555
C13	0.250	0.410	-0.358	3.071	2.489	-4.203
C14	-1.935	0.526	1.289	1.913	3.214	-4.031
C15	1.898	0.597	-1.742	0.870	2.732	-3.171
H16	-0.507	0.036	-0.189	-0.749	-3.585	1.858
H17	-0.656	-0.495	-0.134	-2.507	-4.044	1.584
H18	1.312	-0.278	-0.019	-3.190	-1.711	1.919
H19	-0.276	0.052	-0.209	-0.112	-1.325	2.326
H20	0.980	0.945	0.038	-0.846	0.732	3.588
H21	1.030	-0.306	-0.207	-2.515	0.268	3.426
H22	-0.326	-0.001	0.072	-0.378	-1.337	4.902
H23	-0.689	-0.652	-0.026	-2.036	-1.829	4.699
H24	-0.244	0.148	0.208	-1.647	-0.388	5.640
H25	-0.083	-0.335	-0.198	-0.813	-1.772	-0.337
H26	-0.127	0.373	0.360	0.140	-0.902	-2.420
H27	0.158	-0.122	0.051	2.313	-0.162	-2.182
H28	-0.280	0.401	-0.098	4.134	0.694	-3.645
H29	0.183	0.045	-0.135	3.851	2.874	-4.833
H30	-0.025	-0.487	0.031	1.806	4.208	-4.475
H31	-0.385	0.319	0.101	-0.046	3.259	-3.040

Bond to hydrogen, length, relaxed length, force on H away from its neighbour:
C1–H16 1.102 1.083 -0.510
C1–H17 1.057 1.081 0.819
C2–H18 1.133 1.086 -1.336
C3–H19 1.103 1.092 -0.297
C4–H20 1.053 1.091 1.337
C4–H21 1.133 1.093 -1.056
C5–H22 1.103 1.089 -0.296
C5–H23 1.061 1.089 0.933
C5–H24 1.078 1.089 0.302
C7–H25 1.071 1.081 0.314
C8–H26 1.100 1.082 -0.530
C11–H27 1.074 1.080 0.147
C12–H28 1.095 1.080 -0.446
C13–H29 1.074 1.080 0.228
C14–H30 1.094 1.081 -0.453
C15–H31 1.065 1.081 0.501

## COC(=O)C(=S)Cc1ccc(C(F)(F)F)cc1

Energy above the relaxed shape: 0.716 eV

atom	Fx (eV/Å)	Fy (eV/Å)	Fz (eV/Å)	x (Å)	y (Å)	z (Å)
C1	-0.020	0.031	0.008	1.773	2.723	2.282
O2	0.022	-0.001	-0.004	0.728	1.763	2.496
C3	0.047	-0.022	-0.005	1.094	0.505	2.296
O4	-0.053	0.023	0.016	2.197	0.152	1.951
C5	0.020	-0.010	-0.016	-0.013	-0.490	2.549
S6	-0.019	0.007	0.008	-1.070	-0.297	3.755
C7	0.007	0.001	0.010	0.021	-1.673	1.619
C8	-0.039	0.012	-0.028	-0.291	-1.231	0.208
C9	0.041	-0.023	-0.002	0.727	-0.999	-0.715
C10	-0.041	-0.014	0.110	0.427	-0.578	-2.003
C11	0.637	0.079	0.289	-0.899	-0.381	-2.373
C12	7.587	1.494	2.769	-1.209	0.113	-3.755
F13	-10.020	-2.306	-2.819	-2.312	-0.135	-4.078
F14	1.108	-0.210	-0.421	-0.394	-0.424	-4.669
F15	0.680	0.981	0.107	-1.066	1.444	-3.845
C16	0.109	-0.006	-0.084	-1.925	-0.600	-1.460
C17	0.015	-0.016	0.016	-1.616	-1.022	-0.174
H18	-0.006	-0.003	-0.004	2.598	2.534	2.964
H19	0.010	-0.014	-0.002	1.321	3.687	2.480
H20	0.001	-0.012	0.000	2.131	2.665	1.258
H21	-0.002	0.001	0.003	1.021	-2.106	1.653
H22	-0.001	0.000	0.010	-0.703	-2.407	1.962
H23	0.000	-0.002	0.005	1.757	-1.149	-0.419
H24	-0.007	0.002	0.003	1.217	-0.410	-2.721
H25	-0.059	0.012	0.020	-2.952	-0.451	-1.755
H26	-0.014	-0.004	0.016	-2.410	-1.196	0.539

Bond to hydrogen, length, relaxed length, force on H away from its neighbour:
C1–H18 1.087 1.087 -0.007
C1–H19 1.083 1.083 -0.017
C1–H20 1.086 1.086 0.001
C7–H21 1.090 1.090 -0.002
C7–H22 1.087 1.087 0.004
C9–H23 1.082 1.082 0.002
C10–H24 1.081 1.081 -0.007
C16–H25 1.079 1.079 0.052
C17–H26 1.081 1.081 0.021

## CN(CCCl)C(=O)C[Si](C)(C)C

Energy above the relaxed shape: 1.559 eV

atom	Fx (eV/Å)	Fy (eV/Å)	Fz (eV/Å)	x (Å)	y (Å)	z (Å)
C1	6.377	-0.360	-0.721	0.453	-1.704	1.544
N2	-1.496	1.648	0.310	-0.401	-1.728	0.450
C3	0.957	3.564	-0.240	-0.741	-2.979	-0.241
C4	2.132	0.179	0.032	-0.277	-2.912	-1.641
Cl5	-0.907	-0.218	0.112	1.582	-2.758	-1.719
C6	-1.047	-1.602	-1.487	-1.212	-0.635	0.285
O7	-0.292	0.630	-0.098	-2.100	-0.746	-0.561
C8	1.094	1.589	1.364	-1.001	0.614	1.020
Si9	0.367	-1.581	-1.279	0.119	1.870	0.063
C10	-3.243	1.788	0.870	0.330	3.376	1.056
C11	0.974	3.258	1.817	1.801	1.062	-0.231
C12	-1.360	-0.886	1.192	-0.662	2.190	-1.643
H13	-1.035	-0.103	0.832	0.215	-2.160	2.474
H14	-1.448	0.889	0.863	1.390	-2.331	1.185
H15	-1.425	-1.662	-0.084	1.007	-0.694	1.682
H16	-1.992	-0.586	0.177	-1.777	-3.031	-0.268
H17	0.888	-2.452	1.130	-0.250	-3.674	0.321
H18	-0.599	0.383	-0.290	-0.586	-2.034	-2.156
H19	-0.268	-0.870	-0.875	-0.497	-3.815	-2.136
H20	-0.731	0.049	-1.140	-0.539	0.511	2.049
H21	-0.084	-0.411	0.036	-1.940	1.169	1.103
H22	0.258	-0.546	0.890	0.720	3.224	2.035
H23	2.547	-0.848	-0.531	-0.783	3.829	1.258
H24	0.091	0.273	-0.685	0.937	4.178	0.675
H25	0.096	-2.083	-1.279	1.719	0.145	-0.686
H26	-0.663	-0.707	-0.278	2.456	1.792	-0.768
H27	-0.646	-0.332	-0.230	2.403	0.979	0.702
H28	1.116	-0.135	-0.443	-1.704	2.590	-1.467
H29	0.174	0.610	-0.400	-0.046	2.848	-2.216
H30	0.163	0.519	0.435	-0.796	1.241	-2.207

Bond to hydrogen, length, relaxed length, force on H away from its neighbour:
C1–H13 1.063 1.091 1.004
C1–H14 1.183 1.088 -1.880
C1–H15 1.160 1.083 -2.137
C3–H16 1.038 1.090 2.014
C3–H17 1.020 1.088 2.721
C4–H18 1.064 1.083 0.631
C4–H19 1.053 1.087 1.213
C8–H20 1.133 1.088 -1.338
C8–H21 1.094 1.091 -0.134
C10–H22 1.065 1.091 0.991
C10–H23 1.219 1.091 -2.730
C10–H24 1.076 1.091 0.498
C11–H25 1.027 1.092 2.419
C11–H26 1.118 1.090 -0.716
C11–H27 1.113 1.091 -0.517
C12–H28 1.130 1.090 -1.146
C12–H29 1.068 1.092 0.691
C12–H30 1.112 1.090 -0.683

## O=CC[C@H](C=O)Cc1ccccc1

Energy above the relaxed shape: 0.373 eV

atom	Fx (eV/Å)	Fy (eV/Å)	Fz (eV/Å)	x (Å)	y (Å)	z (Å)
O1	0.723	-3.906	-2.114	-2.435	-2.756	0.749
C2	-4.181	4.299	3.406	-2.336	-1.706	1.222
C3	1.519	0.077	-0.439	-1.228	-0.761	1.307
C4	0.421	0.278	-0.005	0.015	-1.418	0.747
C5	0.054	-0.024	-0.009	0.491	-2.539	1.639
O6	-0.022	0.009	0.007	0.151	-2.685	2.787
C7	0.075	-0.058	-0.049	1.184	-0.430	0.575
C8	-0.008	-0.009	-0.006	0.879	0.651	-0.426
C9	-0.011	-0.022	-0.001	0.616	1.956	-0.015
C10	0.009	0.030	0.028	0.300	2.944	-0.942
C11	-0.011	0.016	-0.046	0.244	2.637	-2.295
C12	0.006	-0.005	0.004	0.507	1.337	-2.717
C13	-0.005	0.020	0.011	0.822	0.354	-1.788
H14	1.689	-0.466	-0.764	-3.339	-1.269	1.747
H15	-0.112	-0.093	-0.016	-1.480	0.141	0.743
H16	-0.158	-0.140	-0.014	-1.074	-0.449	2.343
H17	0.002	0.005	-0.019	-0.208	-1.859	-0.227
H18	-0.007	0.010	-0.002	1.234	-3.219	1.184
H19	-0.007	0.002	0.017	1.417	0.017	1.544
H20	0.013	0.018	0.000	2.071	-0.984	0.257
H21	0.003	0.006	0.000	0.661	2.200	1.039
H22	-0.001	-0.008	-0.001	0.100	3.952	-0.607
H23	0.004	-0.019	0.021	0.001	3.404	-3.018
H24	0.000	-0.002	-0.006	0.471	1.092	-3.769
H25	0.003	-0.014	-0.003	1.029	-0.655	-2.124

Bond to hydrogen, length, relaxed length, force on H away from its neighbour:
C2–H14 1.214 1.103 -1.894
C3–H15 1.093 1.093 -0.043
C3–H16 1.093 1.093 -0.076
C4–H17 1.092 1.092 0.015
C5–H18 1.105 1.105 -0.010
C7–H19 1.092 1.092 0.014
C7–H20 1.093 1.093 0.001
C9–H21 1.083 1.083 0.001
C10–H22 1.081 1.081 -0.008
C11–H23 1.082 1.082 -0.028
C12–H24 1.081 1.081 0.006
C13–H25 1.083 1.083 0.015